Bonds broken and formed (calculated, isolated molecules, 298.15 K, bond dissociation enthalpies in kJ/mol, ±2 kJ/mol)

FC(F)(F)c1ccc(Cl)nc1 + ammonia (N) → NF + FC(F)c1ccc(Cl)nc1: ΔH 261.3 kJ/mol
  broken: F-C in FC(F)(F)c1ccc(Cl)nc1 496.8, N-H in ammonia (N) 448.6
  formed: F-N in NF 291.8, C-H in FC(F)c1ccc(Cl)nc1 392.3

Fc1ccc(-c2ccccc2)nc1 + hydrogen chloride (Cl) → Fc1cnc(-c2ccccc2)cc1Cl + hydrogen ([H][H]): ΔH 72.8 kJ/mol
  broken: C-H in Fc1ccc(-c2ccccc2)nc1 479.5, Cl-H in hydrogen chloride (Cl) 431.1
  formed: C-Cl in Fc1cnc(-c2ccccc2)cc1Cl 402.4, H-H in hydrogen ([H][H]) 435.4

Fc1ccc(Br)nc1 + methane (C) → fluoromethane (CF) + 2-bromopyridine (Brc1ccccn1): ΔH 23.8 kJ/mol
  broken: F-C in Fc1ccc(Br)nc1 524.8, C-H in methane (C) 438.0
  formed: F-C in fluoromethane (CF) 461.5, C-H in 2-bromopyridine (Brc1ccccn1) 477.5